# Conformers of CP(C)C[P@](CS)c1ccccn1, calculated (gas phase, atoms numbered as in the SMILES, hydrogens last, ±0.1 kcal/mol)

| conformer | shape | relative energy (kcal/mol) |
| --- | --- | --- |
| 1 | C1-P2-C4-P5 -73°; P2-C4-P5-C6 -61°; C4-P5-C6-S7 -44°; P5-C6-S7-H24 81°; C4-P5-C8-C9 -27° | 0.00 |
| 2 | C1-P2-C4-P5 -76°; P2-C4-P5-C6 -73°; C4-P5-C6-S7 -170°; P5-C6-S7-H24 65°; C4-P5-C8-C9 -133° | 0.33 |
| 3 | C1-P2-C4-P5 176°; P2-C4-P5-C6 177°; C4-P5-C6-S7 -172°; P5-C6-S7-H24 -56°; C4-P5-C8-C9 -128° | 0.35 |
| 4 | C1-P2-C4-P5 -81°; P2-C4-P5-C6 -179°; C4-P5-C6-S7 -172°; P5-C6-S7-H24 -54°; C4-P5-C8-C9 -133° | 0.47 |
| 5 | C1-P2-C4-P5 175°; P2-C4-P5-C6 -166°; C4-P5-C6-S7 72°; P5-C6-S7-H24 55°; C4-P5-C8-C9 -52° | 1.01 |